Computed molecules in contact (gas phase, best geometry found, against the relaxed molecules far apart, machine-learned potential, ±0.4 kJ/mol)

{"pair": "CC(C)CCO with C1CO1 (ethylene oxide)", "binding_energy_kj_per_mol": 26.6, "closest_contact": "H···O 1.91 Å"}
{"pair": "CC#C[C@@H](F)Cl with CCO (ethanol)", "binding_energy_kj_per_mol": 18.0, "closest_contact": "C···H 2.34 Å"}

25
CC(C)CCO and C1CO1, binding energy 26.6 kJ/mol
C 2.651 -1.381 -0.136
C 1.804 -0.504 -1.050
C 2.497 0.836 -1.277
C 0.403 -0.337 -0.465
C -0.573 0.393 -1.372
O -1.885 0.415 -0.837
H 3.646 -1.539 -0.553
H 2.189 -2.355 0.021
H 2.770 -0.905 0.840
H 1.707 -1.010 -2.017
H 3.510 0.688 -1.649
H 1.967 1.459 -1.995
H 2.563 1.388 -0.337
H 0.476 0.201 0.487
H -0.017 -1.321 -0.244
H -0.643 -0.120 -2.332
H -0.228 1.412 -1.568
H -1.852 0.880 0.010
C -2.468 -0.182 2.315
C -3.602 0.607 1.846
O -2.277 1.162 1.851
H -2.310 -0.312 3.376
H -2.056 -0.940 1.663
H -4.000 0.414 0.859
H -4.273 1.054 2.565

19
CC#C[C@@H](F)Cl and CCO, binding energy 18.0 kJ/mol
C -2.455 -0.527 1.299
C -1.088 -1.020 1.182
C 0.039 -1.435 1.083
C 1.416 -1.887 0.968
F 1.658 -2.915 1.829
Cl 1.754 -2.448 -0.688
H -2.801 -0.138 0.343
H -2.512 0.270 2.038
H -3.120 -1.331 1.603
H 2.123 -1.088 1.171
C -0.135 1.535 -1.766
C 1.243 1.393 -1.155
O 1.206 1.404 0.267
H -0.072 1.557 -2.853
H -0.615 2.451 -1.425
H -0.761 0.686 -1.486
H 1.878 2.230 -1.439
H 1.718 0.476 -1.515
H 0.522 0.787 0.543